A relaxed molecule, computed positions (Å). Atoms in the order of the SMILES, hydrogens last

O=C(O)C/C=N/CCCl

17
O=C(O)C/C=N/CCCl
O 3.829 0.170 0.603
C 2.642 0.001 0.554
O 1.926 -0.325 1.627
C 1.905 0.168 -0.773
C 0.442 -0.128 -0.863
N -0.262 -0.454 0.142
C -1.681 -0.663 -0.058
C -2.473 0.444 0.604
Cl -2.217 1.997 -0.236
H 0.984 -0.432 1.356
H 2.064 1.202 -1.089
H 2.439 -0.437 -1.508
H -0.005 -0.039 -1.856
H -1.938 -0.719 -1.119
H -1.958 -1.605 0.420
H -3.537 0.233 0.563
H -2.163 0.584 1.635

Double bonds: O1=C2, C5=N6